Computed conformers (isolated molecules, atoms numbered as in the SMILES, hydrogens last, from a machine-learned potential, ±0.4 kJ/mol)

**CN(C)[C@H]1C(=O)OC[C@H]1c1ccc([N+](=O)[O-])cc1**

conformer,shape,energy above the lowest (kJ/mol)
1,C1-N2-C4-C5 67°; C8-C9-C10-C11 80°; C12-C13-N14-O15 178°,0.00
2,C1-N2-C4-C5 -55°; C8-C9-C10-C11 -17°; C12-C13-N14-O15 1°,3.99
3,C1-N2-C4-C5 31°; C8-C9-C10-C11 44°; C12-C13-N14-O15 -1°,4.61
4,C1-N2-C4-C5 -56°; C8-C9-C10-C11 -141°; C12-C13-N14-O15 2°,6.67

**CN(C)[C@H]1C(=O)OC[C@@H]1c1ccc([N+](=O)[O-])cc1**

conformer,shape,energy above the lowest (kJ/mol)
1,C1-N2-C4-C5 -49°; C8-C9-C10-C11 25°; C12-C13-N14-O15 179°,0.00
2,C1-N2-C4-C5 -52°; C8-C9-C10-C11 143°; C12-C13-N14-O15 1°,4.03
3,C1-N2-C4-C5 168°; C8-C9-C10-C11 117°; C12-C13-N14-O15 179°,4.49
4,C1-N2-C4-C5 172°; C8-C9-C10-C11 -31°; C12-C13-N14-O15 1°,4.56
5,C1-N2-C4-C5 -169°; C8-C9-C10-C11 107°; C12-C13-N14-O15 179°,5.43

**COC[C@](N)(C#N)COC(F)(F)F**

conformer,shape,energy above the lowest (kJ/mol)
1,C1-O2-C3-C4 179°; O2-C3-C4-N5 58°; C3-C4-N5-H19 -57°; C3-C4-C8-O9 -179°; C4-C8-O9-C10 177°,0.00
2,C1-O2-C3-C4 175°; O2-C3-C4-N5 58°; C3-C4-N5-H19 -49°; C3-C4-C8-O9 61°; C4-C8-O9-C10 176°,0.10
3,C1-O2-C3-C4 173°; O2-C3-C4-N5 -63°; C3-C4-N5-H19 173°; C3-C4-C8-O9 -179°; C4-C8-O9-C10 163°,1.73
4,C1-O2-C3-C4 -176°; O2-C3-C4-N5 -176°; C3-C4-N5-H19 -167°; C3-C4-C8-O9 -63°; C4-C8-O9-C10 177°,2.89
5,C1-O2-C3-C4 -179°; O2-C3-C4-N5 60°; C3-C4-N5-H19 -51°; C3-C4-C8-O9 -54°; C4-C8-O9-C10 -172°,5.02

**CC[C@H]1CCC[C@@H](C(C)(C)C)[C@](NC)(C(=O)OC)C1**

conformer,shape,energy above the lowest (kJ/mol)
1,C1-C2-C3-C4 165°; C6-C7-C8-C9 53°; C7-C12-N13-C14 78°; C7-C12-C15-O16 147°; C12-C15-O17-C18 -175°; hydrogen bond N13-H···O16 2.11 Å,0.00
2,C1-C2-C3-C4 167°; C6-C7-C8-C9 53°; C7-C12-N13-C14 75°; C7-C12-C15-O16 -34°; C12-C15-O17-C18 175°,1.93
3,C1-C2-C3-C4 -62°; C6-C7-C8-C9 174°; C7-C12-N13-C14 167°; C7-C12-C15-O16 127°; C12-C15-O17-C18 -178°,2.17
4,C1-C2-C3-C4 64°; C6-C7-C8-C9 -67°; C7-C12-N13-C14 78°; C7-C12-C15-O16 145°; C12-C15-O17-C18 -177°; hydrogen bond N13-H···O16 2.11 Å,3.38
5,C1-C2-C3-C4 64°; C6-C7-C8-C9 51°; C7-C12-N13-C14 162°; C7-C12-C15-O16 -48°; C12-C15-O17-C18 178°,6.40

**ClCC/N=C/c1cccs1**

conformer,shape,energy above the lowest (kJ/mol)
1,Cl1-C2-C3-N4 -69°; C2-C3-N4-C5 117°; N4-C5-C6-C7 -179°,0.00
2,Cl1-C2-C3-N4 -69°; C2-C3-N4-C5 112°; N4-C5-C6-C7 1°,6.36
3,Cl1-C2-C3-N4 180°; C2-C3-N4-C5 180°; N4-C5-C6-C7 -180°,7.50
4,Cl1-C2-C3-N4 -67°; C2-C3-N4-C5 -125°; N4-C5-C6-C7 180°,8.38
5,Cl1-C2-C3-N4 180°; C2-C3-N4-C5 -179°; N4-C5-C6-C7 0°,14.02

**CC(=O)N[C@H]1C[C@H](C)OC1=O**

conformer,shape,energy above the lowest (kJ/mol)
1,C1-C2-N4-C5 171°; C2-N4-C5-C6 74°,0.00
2,C1-C2-N4-C5 -171°; C2-N4-C5-C6 -65°,7.62
3,C1-C2-N4-C5 170°; C2-N4-C5-C6 74°,9.32
4,C1-C2-N4-C5 -169°; C2-N4-C5-C6 -68°,9.84
5,C1-C2-N4-C5 -17°; C2-N4-C5-C6 165°,21.52